# Computed bonds broken and formed (isolated molecules, 298.15 K, bond dissociation enthalpies in kJ/mol, from a machine-learned potential, ±2 kJ/mol)

NCCC(=O)NC[N+](=O)[O-] + O (water) → NCCC(=O)NO + C[N+](=O)[O-] (nitromethane)
Broken: N-C in NCCC(=O)NC[N+](=O)[O-] 418, O-H in O (water) 496
Formed: N-O in NCCC(=O)NO 302, C-H in C[N+](=O)[O-] (nitromethane) 423
ΔH = 914 - 725 = 189 kJ/mol

NCCNC(=O)CC(=O)O + BrBr (bromine) → O=C(O)CC(=O)NCBr + NCBr
Broken: C-C in NCCNC(=O)CC(=O)O 333, Br-Br in BrBr (bromine) 192
Formed: C-Br in O=C(O)CC(=O)NCBr 273, C-Br in NCBr 285
ΔH = 525 - 558 = -33 kJ/mol

NCCNC(=O)CC1CO1 + C (methane) → CCCNC(=O)CC1CO1 + N (ammonia)
Broken: C-N in NCCNC(=O)CC1CO1 369, C-H in C (methane) 438
Formed: C-C in CCCNC(=O)CC1CO1 378, N-H in N (ammonia) 449
ΔH = 807 - 827 = -20 kJ/mol